Heats of reaction (calculated, gas phase, 298.15 K, machine-learned potential, ±3 kJ/mol):

reaction: ΔH (kJ/mol)
- CN(C)c1ccc(C#CCl)cc1 + C -> C#CCl + Cc1ccc(N(C)C)cc1: 40.6